**Electron affinities of radicals, calculated (isolated molecules, 298.15 K, ±2 kJ/mol)**

| radical | anion | electron affinity (kJ/mol) |
| --- | --- | --- |
| COC(=O)[CH]N | COC(=O)[CH-]N | 91 |
| COC(=O)C[NH] | COC(=O)C[NH-] | 106 |
| [CH2]C(=O)N=CN | [CH2-]C(=O)N=CN | 171 |
| CS(=O)(=O)[CH]NC(=O)c1cccc(S(C)(=O)=O)c1 | CS(=O)(=O)[CH-]NC(=O)c1cccc(S(C)(=O)=O)c1 | 248 |
| CC(=O)CC(=O)C=C[C](O)C(N)=O | CC(=O)CC(=O)C=C[C-](O)C(N)=O | 261 |
| [CH2]S(=O)(=O)c1cccc(C(=O)NCS(C)(=O)=O)c1 | [CH2-]S(=O)(=O)c1cccc(C(=O)NCS(C)(=O)=O)c1 | 270 |
| [CH2]S(=O)(=O)CNC(=O)c1cccc(S(C)(=O)=O)c1 | [CH2-]S(=O)(=O)CNC(=O)c1cccc(S(C)(=O)=O)c1 | 270 |
| [O]Cc1ccc([N+](=O)[O-])s1 | O=[N+]([O-])c1ccc(C[O-])s1 | 283 |
| [CH2]C(=O)CC(=O)C=CC(O)C(N)=O | [CH2-]C(=O)CC(=O)C=CC(O)C(N)=O | 288 |
| [O]C(CBr)C[N+](=O)[O-] | O=[N+]([O-])CC([O-])CBr | 311 |
| CC(=O)CC(=O)C=CC([O])C(N)=O | CC(=O)CC(=O)C=CC([O-])C(N)=O | 314 |
| CC(=O)[CH]C(=O)C=CC(O)C(N)=O | CC(=O)[CH-]C(=O)C=CC(O)C(N)=O | 333 |
| CC(=O)CC(=O)C=CC(O)C([NH])=O | CC(=O)CC(=O)C=CC(O)C([NH-])=O | 352 |
| O=C1C=C(C(F)(F)F)[N]C(=O)N1 | O=c1cc(C(F)(F)F)[n-]c(=O)[nH]1 | 388 |
| CS(=O)(=O)C[N]C(=O)c1cccc(S(C)(=O)=O)c1 | CS(=O)(=O)C[N-]C(=O)c1cccc(S(C)(=O)=O)c1 | 395 |
| O=C1C=C(C(F)(F)F)NC(=O)[N]1 | O=c1cc(C(F)(F)F)[nH]c(=O)[n-]1 | 417 |